Reaction energies (computed, gas phase, 298.15 K, from a machine-learned potential, ±0.03 eV)

reaction: type; reaction enthalpy (eV)
CN(COC(F)(F)F)C(=O)CCCCl + hydrogen chloride (Cl) -> CCCC(=O)N(C)COC(F)(F)F + chlorine (ClCl): reverse of the chlorination of a saturated carbon; 1.298